Electron affinities of radicals (calculated, gas phase, 298.15 K, from a machine-learned potential, ±0.02 eV):

radical: anion, electron affinity (eV)
[NH]C1CCC(CO)CNC1: [NH-]C1CCC(CO)CNC1, 1.148
NC1CCC(C[O])CNC1: NC1CCC(C[O-])CNC1, 2.255